**Conformers of C#CCC/C=C\C(=O)O (calculated, isolated molecules, atoms numbered as in the SMILES, hydrogens last, machine-learned potential, ±0.004 eV)**

conformer: shape | energy above the lowest (eV)
1: C2-C3-C4-C5 -60°; C3-C4-C5-C6 -92°; C5-C6-C7-O8 12°; C6-C7-O9-H17 -179° | 0.000
2: C2-C3-C4-C5 175°; C3-C4-C5-C6 88°; C5-C6-C7-O8 -12°; C6-C7-O9-H17 179° | 0.022
3: C2-C3-C4-C5 -63°; C3-C4-C5-C6 121°; C5-C6-C7-O8 7°; C6-C7-O9-H17 180° | 0.038
4: C2-C3-C4-C5 59°; C3-C4-C5-C6 99°; C5-C6-C7-O8 166°; C6-C7-O9-H17 -180° | 0.071
5: C2-C3-C4-C5 176°; C3-C4-C5-C6 93°; C5-C6-C7-O8 170°; C6-C7-O9-H17 -180° | 0.078